**Enthalpies of homolysis of CCOC1OCCS1 (computed, isolated molecules, 298.15 K, some bonds left out, ±1.9 kJ/mol)**

bond	radicals formed	enthalpy of homolysis (kJ/mol)
C-O	CC[O] + [CH]1OCCS1	358
C-C	[CH3] + [CH2]OC1OCCS1	371
C-H	CCOC1OC[CH]S1 + [H]	390
C-H	CCO[C]1OCCS1 + [H]	396
C-H	C[CH]OC1OCCS1 + [H]	402
C-H	CCOC1O[CH]CS1 + [H]	404
C-H	[CH2]COC1OCCS1 + [H]	429